Conformers of Nc1ccc([C@@H]2C=CCC[C@H]2S)cc1, computed (isolated molecules, atoms numbered as in the SMILES, hydrogens last, from a machine-learned potential, ±0.4 kJ/mol):

conformer	shape	energy above the lowest (kJ/mol)
1	H15-N1-C2-C3 -156°; C4-C5-C6-C7 52°; C10-C11-S12-H27 177°	0.0
2	H15-N1-C2-C3 156°; C4-C5-C6-C7 -153°; C10-C11-S12-H27 73°	2.6
3	H15-N1-C2-C3 156°; C4-C5-C6-C7 30°; C10-C11-S12-H27 73°	2.7
4	H15-N1-C2-C3 157°; C4-C5-C6-C7 52°; C10-C11-S12-H27 52°	5.0
5	H15-N1-C2-C3 -28°; C4-C5-C6-C7 -153°; C10-C11-S12-H27 -62°	6.7